Computed electron affinities of radicals (isolated molecules, 298.15 K, from a machine-learned potential, ±2 kJ/mol):

| radical | anion | electron affinity (kJ/mol) |
| --- | --- | --- |
| C=CC=C([O])Cc1cccs1 | C=CC=C([O-])Cc1cccs1 | 204.1 |
| C=CCC(=C)[O] | C=CCC(=C)[O-] | 189.0 |
| C=CCCC(=C)[O] | C=CCCC(=C)[O-] | 189.8 |
| C=CCCC([O])=CC(=C)C | C=CCCC([O-])=CC(=C)C | 187.4 |
| C=CCCC([O])=CC1CC1 | C=CCCC([O-])=CC1CC1 | 166.7 |
| CC#CC=C([O])CC(C)=O | CC#CC=C([O-])CC(C)=O | 218.6 |
| CC#CC=C(O)[CH]C(C)=O | CC#CC=C(O)[CH-]C(C)=O | 215.4 |
| CC#CC=C([O])COC(C)=O | CC#CC=C([O-])COC(C)=O | 211.5 |
| [CH2]C(=O)OCC(O)=CC#CC | [CH2-]C(=O)OCC(O)=CC#CC | 247.5 |
| CC(=O)C=C([O])CC(C)C | CC(=O)C=C([O-])CC(C)C | 278.2 |